## Vibrations, calculated (gas phase, harmonic)

### CO[C@H]1C(=O)OC[C@H]1Br, C5H7BrO3

Harmonic vibrations (cm^-1): 72, 100, 137, 183, 195, 225, 266, 299, 391, 498, 623, 683, 731, 815, 888, 939, 988, 1054, 1068, 1106, 1162, 1191, 1203, 1222, 1225, 1266, 1286, 1343, 1370, 1403, 1484, 1502, 1520, 1523, 1849, 3024, 3068, 3091, 3099, 3118, 3160, 3164
Zero-point energy: 76.5 kcal/mol
Entropy at 298.15 K (vibrations below 60 cm^-1 counted as 60): 400.1 J/(mol K)
Rotational constants (GHz): 2.068, 0.742, 0.592

### CO[C@H]1C(=O)OC[C@H]1C#N, C6H7NO3

Harmonic vibrations (cm^-1): 72, 99, 124, 162, 181, 213, 262, 316, 388, 436, 501, 554, 678, 696, 738, 891, 903, 960, 1050, 1074, 1078, 1101, 1164, 1192, 1202, 1226, 1249, 1281, 1319, 1356, 1369, 1417, 1485, 1502, 1519, 1527, 1853, 2305, 3026, 3068, 3080, 3093, 3102, 3164, 3165
Zero-point energy: 81.7 kcal/mol
Entropy at 298.15 K (vibrations below 60 cm^-1 counted as 60): 400.2 J/(mol K)
Rotational constants (GHz): 2.059, 1.193, 0.842

### CO[C@H]1C(=O)OC[C@@H]1C#N, C6H7NO3

Harmonic vibrations (cm^-1): 66, 96, 133, 163, 188, 207, 265, 320, 402, 464, 487, 553, 600, 648, 719, 901, 914, 1004, 1045, 1077, 1094, 1116, 1182, 1189, 1190, 1222, 1259, 1274, 1307, 1362, 1383, 1426, 1484, 1499, 1524, 1534, 1865, 2301, 2989, 3024, 3073, 3085, 3113, 3159, 3165
Zero-point energy: 81.6 kcal/mol
Entropy at 298.15 K (vibrations below 60 cm^-1 counted as 60): 401.2 J/(mol K)
Rotational constants (GHz): 1.855, 1.215, 0.772

### CO[C@H]1C(=O)OC[C@H]1C(C)C, C8H14O3

Harmonic vibrations (cm^-1): 63, 80, 105, 142, 171, 188, 220, 236, 248, 266, 313, 366, 382, 424, 458, 552, 682, 700, 742, 866, 901, 915, 933, 959, 976, 995, 1052, 1075, 1097, 1145, 1166, 1191, 1194, 1213, 1222, 1228, 1255, 1284, 1313, 1342, 1366, 1369, 1394, 1408, 1423, 1424, 1483, 1494, 1500, 1502, 1513, 1519, 1520, 1526, 1839, 3017, 3020, 3027, 3029, 3054, 3059, 3064, 3094, 3099, 3105, 3112, 3118, 3140, 3154
Zero-point energy: 135.9 kcal/mol
Entropy at 298.15 K (vibrations below 60 cm^-1 counted as 60): 442.6 J/(mol K)
Rotational constants (GHz): 1.678, 0.860, 0.648

### CO[C@H]1C(=O)OC[C@@H]1C=O, C6H8O4

Harmonic vibrations (cm^-1): 62, 66, 120, 158, 174, 204, 237, 280, 340, 413, 517, 537, 651, 708, 723, 869, 908, 951, 1006, 1055, 1066, 1124, 1141, 1186, 1188, 1196, 1218, 1254, 1269, 1314, 1363, 1385, 1415, 1421, 1482, 1497, 1527, 1535, 1774, 1854, 2959, 2966, 3018, 3054, 3090, 3112, 3158, 3161
Zero-point energy: 88.2 kcal/mol
Entropy at 298.15 K (vibrations below 60 cm^-1 counted as 60): 410.3 J/(mol K)
Rotational constants (GHz): 1.944, 1.130, 0.758

### CO[C@H]1C(=O)OC[C@@H]1CCl, C6H9ClO3

Harmonic vibrations (cm^-1): 58, 81, 119, 148, 172, 216, 225, 257, 307, 429, 514, 553, 565, 652, 715, 733, 868, 922, 928, 1013, 1052, 1067, 1102, 1134, 1183, 1187, 1198, 1218, 1246, 1258, 1270, 1325, 1340, 1370, 1394, 1438, 1483, 1490, 1497, 1526, 1534, 1856, 2988, 3018, 3044, 3076, 3093, 3109, 3141, 3155, 3158
Zero-point energy: 95.0 kcal/mol
Entropy at 298.15 K (vibrations below 60 cm^-1 counted as 60): 417.0 J/(mol K)
Rotational constants (GHz): 1.591, 0.853, 0.643